Conformers (computed, isolated molecules, atoms numbered as in the SMILES, hydrogens last, ±0.1 kcal/mol):

**C=C(/C=C/c1ccccc1)c1ccc(C#N)cc1**

conformer: shape, energy above the lowest (kcal/mol)
1: C1-C2-C3-C4 -170°; C3-C4-C5-C6 13°; C1-C2-C11-C12 54°, 0.00
2: C1-C2-C3-C4 39°; C3-C4-C5-C6 15°; C1-C2-C11-C12 -147°, 1.41
3: C1-C2-C3-C4 36°; C3-C4-C5-C6 178°; C1-C2-C11-C12 -147°, 1.52

**C=C(/C=C\c1ccccc1)c1ccc(C#N)cc1**

1: C1-C2-C3-C4 -158°; C3-C4-C5-C6 43°; C1-C2-C11-C12 45°, 0.00
2: C1-C2-C3-C4 55°; C3-C4-C5-C6 40°; C1-C2-C11-C12 -150°, 1.65
3: C1-C2-C3-C4 61°; C3-C4-C5-C6 -144°; C1-C2-C11-C12 148°, 3.10
4: C1-C2-C3-C4 56°; C3-C4-C5-C6 41°; C1-C2-C11-C12 -33°, 3.15

**C=C(/C=C\c1ccco1)C(C)(C)C**

1: C1-C2-C3-C4 -69°; C3-C4-C5-C6 3°; C1-C2-C10-C11 -2°, 0.00
2: C1-C2-C3-C4 -64°; C3-C4-C5-C6 172°; C1-C2-C10-C11 -121°, 0.64

**C=C(/C=C/c1ccco1)CC#N**

1: C1-C2-C3-C4 180°; C3-C4-C5-C6 180°; C1-C2-C10-C11 0°, 0.00
2: C1-C2-C3-C4 180°; C3-C4-C5-C6 -178°; C1-C2-C10-C11 115°, 0.63
3: C1-C2-C3-C4 180°; C3-C4-C5-C6 0°; C1-C2-C10-C11 0°, 1.23
4: C1-C2-C3-C4 -33°; C3-C4-C5-C6 178°; C1-C2-C10-C11 -1°, 2.74
5: C1-C2-C3-C4 -33°; C3-C4-C5-C6 177°; C1-C2-C10-C11 122°, 3.57